Computed reaction energies (gas phase, 298.15 K, machine-learned potential, ±0.03 eV):

reaction: type | reaction enthalpy (eV) | ΔG (eV) | log10 K
CC(C)(C)c1ccc(N)nc1 + ClCl ⇌ CC(C)(C)c1ccc(N)nc1Cl + Cl: chlorination of the aromatic ring | -1.226 | -1.187 | 20.1
CC(C)(C)c1ccc(N)nc1 + O[N+](=O)[O-] ⇌ CC(C)(C)c1cnc(N)cc1[N+](=O)[O-] + O: nitration of the aromatic ring with nitric acid | -1.024 | -0.958 | 16.2
CC(=Cc1cccs1)CC#N + Br ⇌ CC(CC#N)C(Br)c1cccs1: addition of hydrogen bromide to the C=C bond | -0.621 | -0.138 | 2.3
CC(=Cc1cccs1)CC#N + C=CC=C ⇌ CC1(CC#N)CC=CCC1c1cccs1: Diels-Alder reaction with 1,3-butadiene | -1.710 | -1.020 | 17.2
CC(C)(C)CC(=NO)[Si](C)(C)C + ClCl ⇌ CC(C)(CCl)CC(=NO)[Si](C)(C)C + Cl: chlorination of a saturated carbon | -1.289 | -1.233 | 20.8
CC(C)(C)CC(=NO)[Si](C)(C)C + [H][H] ⇌ CC(C)(C)CC(NO)[Si](C)(C)C: hydrogenation of the C=N bond | -0.422 | -0.060 | 1.0
COC1CCC=C1[N+](=O)[O-] + Cl ⇌ COC1CCCC1(Cl)[N+](=O)[O-]: addition of hydrogen chloride to the C=C bond | -0.502 | -0.022 | 0.4
COC1CCC=C1[N+](=O)[O-] + Br ⇌ COC1CCCC1(Br)[N+](=O)[O-]: addition of hydrogen bromide to the C=C bond | -0.569 | -0.087 | 1.5